# Calculated enthalpies of isomers of C17H31NO3S3 (isolated molecules, 298.15 K, ±0.3 kcal/mol)

isomer: relative enthalpy (kcal/mol)
CS[C@@H]1CC[C@@H]2S[C@H](S(=O)(=O)NC3CCCCC3)OC[C@]2(C)CC1: 0.0
CS[C@@H]1CC[C@@H]2S[C@H](S(=O)(=O)NC3CCCCC3)OC[C@@]2(C)CC1: 1.0
CS[C@@H]1CC[C@H]2S[C@@H](S(=O)(=O)NC3CCCCC3)OC[C@]2(C)CC1: 1.6
CS[C@@H]1CC[C@@H]2S[C@@H](S(=O)(=O)NC3CCCCC3)OC[C@]2(C)CC1: 4.0